Calculated positions (Å) and forces (kcal/mol/Å, ±0.2), one bond to hydrogen stretched or pressed. Atoms in the order of the SMILES, hydrogens last

molecule                             bond     relaxed length (Å)  length (Å)  force on H, away from its neighbour (kcal/mol/Å)  energy above the relaxed shape (kcal/mol)
O[C@H](COC(F)(F)F)[C@@H](O)c1ccncc1  C15–H25  1.082               0.995       89.1                                              3.5

# O[C@H](COC(F)(F)F)[C@@H](O)c1ccncc1

atom x y z Fx Fy Fz
O1 1.403 1.316 -2.065 0.3 0.2 -0.4
C2 0.886 0.515 -1.017 -0.8 0.6 0.4
C3 -0.386 -0.180 -1.461 0.4 -0.3 0.4
O4 -0.122 -0.892 -2.691 0.0 0.4 -0.3
C5 0.032 -2.216 -2.566 0.0 -0.2 0.1
F6 -1.071 -2.818 -2.118 0.1 0.0 0.0
F7 0.329 -2.712 -3.752 0.1 -0.1 -0.2
F8 1.016 -2.540 -1.715 -0.1 0.0 0.0
C9 0.635 1.481 0.143 0.1 -0.4 -0.2
O10 -0.220 2.523 -0.272 -0.1 0.0 0.0
C11 0.028 0.770 1.321 0.1 0.4 -0.4
C12 -1.291 0.978 1.705 0.6 0.0 -0.5
C13 -1.797 0.249 2.776 -0.7 -0.3 0.9
N14 -1.094 -0.650 3.468 -2.2 1.2 -0.5
C15 0.175 -0.835 3.095 -42.6 57.7 -46.5
C16 0.776 -0.156 2.043 -0.8 0.6 -0.5
H17 1.408 0.789 -2.868 0.0 0.0 0.1
H18 1.622 -0.232 -0.707 0.3 -0.4 0.0
H19 -1.155 0.549 -1.700 -0.2 0.1 0.0
H20 -0.756 -0.863 -0.700 -0.1 0.0 0.1
H21 1.611 1.885 0.434 -0.1 0.0 -0.1
H22 0.147 2.855 -1.098 0.1 0.1 0.0
H23 -1.904 1.697 1.185 -0.2 0.1 0.0
H24 -2.821 0.395 3.093 0.1 0.0 -0.1
H25 0.694 -1.502 3.621 46.1 -59.8 47.3
H26 1.813 -0.348 1.800 -0.3 0.0 0.2